## Computed vibrations of CS(=O)(=O)/C=C\C(=O)OCCF, C6H9FO4S (isolated molecules, harmonic)

Harmonic vibrations (cm^-1): 41, 61, 76, 91, 121, 148, 182, 201, 246, 271, 298, 339, 389, 411, 474, 508, 535, 572, 608, 696, 739, 796, 821, 876, 903, 956, 978, 984, 988, 1071, 1105, 1149, 1161, 1180, 1270, 1288, 1326, 1355, 1365, 1386, 1409, 1442, 1456, 1461, 1483, 1506, 1665, 1808, 3062, 3073, 3091, 3147, 3160, 3166, 3181, 3186, 3206
Zero-point energy: 410 kJ/mol
Entropy at 298.15 K (vibrations below 60 cm^-1 counted as 60): 470.5 J/(mol K)
Rotational constants (GHz): 1.172, 0.698, 0.519